One bond to hydrogen stretched or pressed: calculated positions (Å) and forces (meV/Å, ±9); atoms in the order of the SMILES, hydrogens last

molecule                       bond     relaxed length (Å)  length (Å)  force on H, away from its neighbour (meV/Å)  energy above the relaxed shape (meV)
CS(=O)(=O)CO[N+](=O)[O-]       C1–H11   1.087               1.000       3800                                         152
CC(=O)OCC(=O)/C=C(\O)c1ccncc1  O10–H23  0.992               1.091       -2264                                        132
O=NOCc1ccc(C(F)(F)F)cc1        C14–H20  1.083               1.190       -2779                                        167

**CS(=O)(=O)CO[N+](=O)[O-]**

14
positions, forces
C -0.627 0.354 1.840 2928 1398 1570
S 0.784 -0.023 0.851 38 56 31
O 1.914 0.702 1.344 33 8 -4
O 0.830 -1.440 0.662 -15 -24 -2
C 0.377 0.713 -0.736 17 -12 -2
O -0.765 0.096 -1.289 -32 2 3
N -0.463 -1.075 -2.090 16 -2 2
O -1.445 -1.709 -2.314 -9 0 0
O 0.671 -1.223 -2.436 8 1 -1
H -0.450 -0.127 2.798 53 29 31
H -1.438 -0.032 1.401 -3090 -1462 -1659
H -0.704 1.430 1.962 55 -2 29
H 1.260 0.605 -1.362 -2 1 3
H 0.127 1.761 -0.594 3 7 0

**CC(=O)OCC(=O)/C=C(\O)c1ccncc1**

27
positions, forces
C -4.306 -0.977 -3.066 23 16 -23
C -2.883 -1.102 -2.624 -47 -9 -2
O -1.922 -0.641 -3.178 27 15 -15
O -2.795 -1.819 -1.477 -3 -14 7
C -1.500 -1.850 -0.915 -54 49 6
C -1.131 -0.521 -0.285 510 -258 87
O -1.958 0.391 -0.232 -199 427 99
C 0.203 -0.410 0.253 -199 -132 -126
C 0.605 0.742 0.860 -300 398 54
O -0.200 1.788 0.988 -1906 -680 -992
C 1.945 0.945 1.445 27 4 9
C 3.013 0.093 1.175 -15 -8 -7
C 4.241 0.350 1.767 26 -29 -21
N 4.471 1.376 2.590 -16 23 22
C 3.442 2.189 2.839 -12 -9 -10
C 2.173 2.023 2.296 40 -9 4
H -4.821 -0.309 -2.378 -8 1 6
H -4.339 -0.566 -4.069 2 -13 17
H -4.800 -1.944 -3.028 -5 -5 1
H -1.521 -2.616 -0.142 4 4 5
H -0.752 -2.112 -1.663 9 9 -3
H 0.874 -1.249 0.180 -4 -34 -10
H -1.144 1.504 0.520 2107 240 884
H 2.911 -0.747 0.503 4 6 6
H 5.085 -0.297 1.566 -8 10 3
H 3.642 3.018 3.505 1 -2 0
H 1.378 2.714 2.528 -8 0 -3

**O=NOCc1ccc(C(F)(F)F)cc1**

20
positions, forces
O -4.618 -1.117 -0.501 10 8 -1
N -3.548 -1.564 -0.652 -9 -19 -2
O -2.756 -0.718 -1.480 0 12 -1
C -1.440 -1.276 -1.616 -20 12 -23
C -0.453 -0.542 -0.757 -49 -60 26
C 0.506 0.288 -1.330 -16 -11 71
C 1.418 0.971 -0.532 16 4 -11
C 1.364 0.824 0.847 -42 -6 -27
C 2.366 1.517 1.721 11 1 16
F 1.817 1.945 2.863 -12 1 8
F 2.913 2.576 1.119 3 0 -11
F 3.372 0.697 2.060 -1 -2 -6
C 0.405 0.001 1.433 -38 -55 63
C -0.496 -0.680 0.631 -1783 -1509 1070
H -1.181 -1.190 -2.669 -1 0 5
H -1.490 -2.330 -1.346 5 -11 12
H 0.539 0.405 -2.404 0 -2 -26
H 2.158 1.617 -0.979 4 1 -1
H 0.368 -0.102 2.508 3 1 7
H -1.318 -1.382 1.128 1918 1635 -1171